Bond lengths and angles (computed, isolated molecules, atoms numbered as in the SMILES, hydrogens last)

N#C[C@]1(CCO)NC[C@@H]2NCCC[C@@H]2N1C(=O)O

bond: length (Å)
- N1#C2: 1.156
- C2-C3: 1.486
- C3-C4: 1.543
- C4-C5: 1.513
- C5-O6: 1.429
- C3-N7: 1.457
- N7-C8: 1.462
- C8-C9: 1.541
- C9-N10: 1.459
- N10-C11: 1.460
- C11-C12: 1.519
- C12-C13: 1.525
- C13-C14: 1.526
- C14-N15: 1.468
- N15-C16: 1.355
- C16=O17: 1.213
- C16-O18: 1.354
- N15-C3: 1.469
- C14-C9: 1.529

angle: value (degrees)
- N1-C2-C3: 174.4
- C2-C3-C4: 109.4
- C2-C3-N7: 104.8
- C2-C3-N15: 110.3
- C4-C3-N7: 115.3
- C4-C3-N15: 110.2
- N7-C3-N15: 106.8
- C3-C4-C5: 114.7
- C4-C5-O6: 109.0
- C3-N7-C8: 114.2
- N7-C8-C9: 111.0
- C8-C9-N10: 115.2
- C8-C9-C14: 111.6
- N10-C9-C14: 108.2

F/C=C/OCC1CCC1

bond: length (Å)
- F1-C2: 1.351
- C2=C3: 1.332
- C3-O4: 1.352
- O4-C5: 1.421
- C5-C6: 1.505
- C6-C7: 1.545
- C7-C8: 1.545
- C8-C9: 1.545
- C9-C6: 1.545

angle: value (degrees)
- F1-C2-C3: 118.7
- C2-C3-O4: 126.7
- C3-O4-C5: 115.6
- O4-C5-C6: 108.8
- C5-C6-C7: 119.5
- C5-C6-C9: 119.5
- C7-C6-C9: 88.3
- C6-C7-C8: 88.0
- C7-C8-C9: 88.3
- C8-C9-C6: 88.0

CC(C)[C@H]1O[C@H]1[Si](C)(C)C

bond: length (Å)
- C1-C2: 1.524
- C2-C3: 1.524
- C2-C4: 1.504
- C4-O5: 1.419
- O5-C6: 1.462
- C6-Si7: 1.887
- Si7-C8: 1.870
- Si7-C9: 1.863
- Si7-C10: 1.868
- C6-C4: 1.473

angle: value (degrees)
- C1-C2-C3: 111.3
- C1-C2-C4: 109.7
- C3-C2-C4: 109.8
- C2-C4-O5: 117.5
- C2-C4-C6: 124.2
- O5-C4-C6: 60.7
- C4-O5-C6: 61.5
- O5-C6-Si7: 116.5
- O5-C6-C4: 57.8
- Si7-C6-C4: 126.9
- C6-Si7-C8: 110.8
- C6-Si7-C9: 109.9
- C6-Si7-C10: 106.1
- C8-Si7-C9: 110.9